## Calculated tautomeric equilibria (isolated molecules, 298.15 K, ±1.4 kJ/mol)

tautomer A	tautomer B	ΔH (A to B) (kJ/mol)	ΔG (A to B) (kJ/mol)	B at equilibrium (%)
O=C(CO)C1CO1	O=CC(O)C1CO1	12.9	12.8	<1
O=C(CO)C1CO1	OC=C(O)C1CO1	25.8	26.9	<1
O=C(CO)C1CO1	OCC(O)=C1CO1	97.8	96.0	<1